## Geometry of CC(=O)NS(=O)(=O)[C@@H]1CCCN[C@H]1[C@@H](S)N(C)c1ccns1, C12H20N4O3S3, computed (isolated molecules, Å, at the energy minimum)

Rotational constants (GHz): 0.435, 0.133, 0.118

42
CC(=O)NS(=O)(=O)[C@@H]1CCCN[C@H]1[C@@H](S)N(C)c1ccns1
S -1.44 0.80 4.74
C -0.67 2.50 -4.44
C -0.45 0.71 3.33
O -0.67 -1.98 -2.71
N -0.42 0.34 -3.36
C 1.99 -1.31 -0.58
H -0.20 3.47 -4.46
C 0.35 -2.52 0.87
N -0.24 1.31 5.75
S 0.37 -1.00 -2.76
N -0.93 0.26 2.12
O 1.55 -1.25 -3.52
C 0.82 1.11 3.68
H 2.35 -3.20 0.39
H -1.12 -2.30 -0.51
H 2.76 -1.40 -1.35
H 0.91 0.41 1.27
H 1.19 0.56 -1.31
C 0.20 1.56 -3.66
H 2.43 -0.76 0.25
H -1.26 -0.08 -0.76
H 1.76 1.75 5.58
C -2.37 0.26 1.95
C -0.40 -0.46 -0.20
H -2.78 1.27 1.92
H -1.34 0.14 -3.70
H -1.46 2.19 -0.09
H -2.62 -0.29 1.05
H 1.67 1.20 3.02
H -0.02 -3.49 1.19
C 0.84 -0.46 -1.13
N -0.77 -1.78 0.28
C -0.13 0.52 0.96
S -0.20 2.26 0.37
C 0.87 1.42 5.06
H 0.67 -1.99 1.77
H 1.21 -3.29 -0.94
O 1.32 1.81 -3.29
H -1.66 2.57 -4.00
H -0.78 2.13 -5.46
C 1.52 -2.68 -0.09
H -2.83 -0.28 2.79